Electron affinities of radicals (computed, isolated molecules, 298.15 K, ±3 kJ/mol):

radical	anion	electron affinity (kJ/mol)
COC(=O)[C]1CCC(=O)C([N+](=O)[O-])C1	COC(=O)[C-]1CCC(=O)C([N+](=O)[O-])C1	230
COC(=O)C1C[CH]C(=O)C([N+](=O)[O-])C1	COC(=O)C1C[CH-]C(=O)C([N+](=O)[O-])C1	237
[O]C(=O)COC(=O)C(O)Cc1ccccc1	O=C([O-])COC(=O)C(O)Cc1ccccc1	405
O=C(O)[CH]OC(=O)C(O)Cc1ccccc1	O=C(O)[CH-]OC(=O)C(O)Cc1ccccc1	222
O=C(O)COC(=O)[C](O)Cc1ccccc1	O=C(O)COC(=O)[C-](O)Cc1ccccc1	220
[O]C(Cc1ccccc1)C(=O)OCC(=O)O	O=C(O)COC(=O)C([O-])Cc1ccccc1	293